## Geometry, calculated (gas phase, Å, at the energy minimum)

### CS(=O)(=O)[C@@H]1SCO[C@H]1CCC[C@@H]1OCCCS1, C11H20O4S3

Rotational constants (GHz): 0.821, 0.120, 0.113

38
CS(=O)(=O)[C@@H]1SCO[C@H]1CCC[C@@H]1OCCCS1
C 4.1516 -2.7002 0.7170
S 3.1184 -3.7809 -0.2178
O 3.9417 -4.5450 -1.1072
O 2.2262 -4.4514 0.6867
C 2.0896 -2.7077 -1.2327
S 3.0502 -1.5907 -2.2692
C 2.4474 -0.1406 -1.3082
O 1.8760 -0.6330 -0.1300
C 1.1426 -1.8207 -0.4129
C -0.1672 -1.5847 -1.1534
C -1.1680 -0.7090 -0.4026
C -0.8628 0.7834 -0.4650
C -1.9753 1.6415 0.0986
O -1.6350 2.9851 -0.1310
C -2.6818 3.8862 0.1940
C -3.0024 3.9037 1.6781
C -3.4673 2.5397 2.1617
S -2.2028 1.2792 1.8690
H 4.7171 -3.3566 1.3750
H 4.8122 -2.1692 0.0393
H 3.5322 -2.0155 1.2888
H 1.5449 -3.4262 -1.8465
H 3.2806 0.5024 -1.0413
H 1.7256 0.4081 -1.9145
H 0.9388 -2.2800 0.5542
H -0.6080 -2.5714 -1.3100
H 0.0340 -1.1743 -2.1471
H -1.2256 -1.0377 0.6373
H -2.1588 -0.8796 -0.8306
H -0.7290 1.0913 -1.5055
H 0.0572 1.0179 0.0685
H -2.9290 1.4216 -0.4004
H -3.5800 3.6170 -0.3772
H -2.3434 4.8637 -0.1416
H -3.7872 4.6432 1.8534
H -2.1162 4.2087 2.2347
H -3.6577 2.5374 3.2331
H -4.3886 2.2445 1.6554

### CS(=O)(=O)[C@@H]1SCO[C@H]1CCC[C@H]1OCCCS1, C11H20O4S3

Rotational constants (GHz): 0.527, 0.203, 0.171

38
CS(=O)(=O)[C@@H]1SCO[C@H]1CCC[C@H]1OCCCS1
C 3.1221 0.6029 0.8697
S 2.2835 1.6342 -0.2945
O 3.2212 2.5907 -0.7981
O 1.5711 0.7798 -1.2079
C 1.0441 2.5299 0.6465
S 1.7125 3.3685 2.0972
C 0.6681 2.3086 3.1622
O -0.4871 2.0449 2.4279
C -0.1014 1.6076 1.1347
C -1.3067 1.6334 0.2227
C -2.4019 0.6529 0.6361
C -1.9329 -0.7970 0.7499
C -1.1838 -1.3050 -0.4645
O -0.7234 -2.6037 -0.1773
C 0.1744 -3.0852 -1.1681
C -0.4920 -3.2773 -2.5198
C -1.0432 -1.9675 -3.0621
S -2.2661 -1.2627 -1.9271
H 3.8864 0.0997 0.2813
H 2.4330 -0.1262 1.2871
H 3.5757 1.2223 1.6370
H 0.6885 3.2690 -0.0732
H 0.4053 2.8493 4.0658
H 1.2040 1.3876 3.4074
H 0.2951 0.5884 1.2162
H -1.7007 2.6517 0.2232
H -0.9678 1.4157 -0.7914
H -3.2082 0.7206 -0.0953
H -2.8167 0.9585 1.5971
H -2.7879 -1.4511 0.9243
H -1.2689 -0.9199 1.6086
H -0.3202 -0.6734 -0.7005
H 0.5554 -4.0299 -0.7868
H 1.0120 -2.3828 -1.2664
H 0.2500 -3.6780 -3.2147
H -1.2986 -4.0049 -2.4248
H -1.5532 -2.1107 -4.0126
H -0.2415 -1.2411 -3.2097

### CS(=O)(=O)[C@@H]1SSC[C@@H](CCO)C[C@@H]1OC(=O)c1ccc[nH]1, C13H19NO5S3

Rotational constants (GHz): 0.258, 0.222, 0.149

41
CS(=O)(=O)[C@@H]1SSC[C@@H](CCO)C[C@@H]1OC(=O)c1ccc[nH]1
C -1.5627 -4.5376 -0.5872
S -0.4949 -3.1456 -0.7867
O -0.9513 -2.4269 -1.9445
O 0.8638 -3.6004 -0.7168
C -0.8007 -2.1953 0.7281
S -2.5163 -1.6329 0.8491
S -2.5563 0.1513 -0.1069
C -2.0178 1.2680 1.2155
C -0.5261 1.2538 1.5245
C -0.2008 2.2957 2.6016
C -0.6702 3.7077 2.2886
O -0.3079 4.1338 0.9845
C 0.0267 -0.0979 1.9972
C 0.3102 -1.1534 0.9177
O 0.5244 -0.5945 -0.3749
C 1.7157 0.0166 -0.5928
O 2.4970 0.2798 0.2895
C 1.8604 0.2947 -2.0084
C 2.8094 1.0413 -2.6818
C 2.4850 0.9781 -4.0516
C 1.3539 0.1892 -4.1685
N 0.9799 -0.2114 -2.9303
H -1.2665 -5.0936 0.2978
H -2.5913 -4.1953 -0.5282
H -1.4108 -5.1396 -1.4802
H -0.7074 -2.9358 1.5278
H -2.3051 2.2519 0.8404
H -2.6138 1.0495 2.1037
H -0.0018 1.5472 0.6151
H 0.8842 2.3035 2.7402
H -0.6352 1.9918 3.5597
H -0.2821 4.3953 3.0448
H -1.7562 3.7756 2.3217
H 0.6482 4.1036 0.9092
H -0.6396 -0.5301 2.7485
H 0.9800 0.1008 2.4843
H 1.2156 -1.6970 1.1909
H 3.6280 1.5638 -2.2189
H 3.0092 1.4489 -4.8640
H 0.8007 -0.1134 -5.0395
H 0.2223 -0.8412 -2.6992

### CS(=O)(=O)[C@@H]1SSC[C@H](CCO)C[C@@H]1OC(=O)c1ccc[nH]1, C13H19NO5S3

Rotational constants (GHz): 0.283, 0.167, 0.118

41
CS(=O)(=O)[C@@H]1SSC[C@H](CCO)C[C@@H]1OC(=O)c1ccc[nH]1
C -1.4893 -4.1952 0.9819
S -1.6040 -2.4913 0.5335
O -2.5882 -2.4089 -0.5119
O -1.7651 -1.7147 1.7254
C 0.0227 -2.1321 -0.1978
S 1.3286 -2.9083 0.8131
S 3.0076 -1.9083 0.2609
C 2.9900 -0.4543 1.3482
C 2.0197 0.6571 0.9579
C 2.1381 1.8288 1.9412
C 3.3580 2.7073 1.7620
O 4.5326 1.9820 2.1172
C 0.5652 0.1766 0.9001
C 0.2383 -0.6232 -0.3657
O -0.9799 -0.1829 -0.9669
C -0.9412 0.9656 -1.6851
O 0.0481 1.6473 -1.7994
C -2.2517 1.2012 -2.2642
C -2.7187 2.2427 -3.0425
C -4.0688 1.9619 -3.3375
C -4.3796 0.7584 -2.7305
N -3.2773 0.3071 -2.0845
H -0.7793 -4.3179 1.7943
H -1.2083 -4.7791 0.1095
H -2.4928 -4.4607 1.3076
H -0.0197 -2.6012 -1.1812
H 2.7863 -0.8088 2.3595
H 4.0163 -0.0913 1.3211
H 2.2845 1.0261 -0.0386
H 2.1060 1.4619 2.9706
H 1.2676 2.4749 1.8076
H 3.2572 3.5905 2.3977
H 3.4171 3.0414 0.7216
H 5.2846 2.5703 2.0356
H -0.0836 1.0514 0.8808
H 0.3049 -0.3874 1.7957
H 1.0413 -0.4915 -1.0907
H -2.1370 3.0939 -3.3494
H -4.7421 2.5621 -3.9231
H -5.2985 0.2005 -2.7154
H -3.1894 -0.5520 -1.5583

### CS(=O)(=O)[C@@H]1SSC[C@H](CCO)C[C@H]1OC(=O)c1ccc[nH]1, C13H19NO5S3

Rotational constants (GHz): 0.324, 0.177, 0.133

41
CS(=O)(=O)[C@@H]1SSC[C@H](CCO)C[C@H]1OC(=O)c1ccc[nH]1
C 4.2172 -1.5402 2.0412
S 3.2728 -1.6729 0.5564
O 4.0540 -1.1359 -0.5177
O 2.7663 -3.0105 0.4559
C 1.8977 -0.5189 0.7988
S 1.0894 -0.5775 2.4192
S 0.3951 -2.4728 2.6163
C -1.1858 -2.4692 1.7126
C -1.2359 -1.5338 0.5117
C -2.5689 -1.7449 -0.2130
C -2.9327 -0.6084 -1.1497
O -3.1404 0.6187 -0.4506
C -0.0454 -1.7134 -0.4503
C 0.9809 -0.5856 -0.4313
O 0.2278 0.6325 -0.5425
C 0.9170 1.7402 -0.9349
O 2.1088 1.7432 -1.1242
C 0.0382 2.8859 -1.0819
C 0.3729 4.1830 -1.4260
C -0.8243 4.9250 -1.4528
C -1.8489 4.0556 -1.1261
N -1.3193 2.8280 -0.9012
H 3.6592 -1.9541 2.8741
H 4.4762 -0.4985 2.2100
H 5.1135 -2.1245 1.8431
H 2.3898 0.4568 0.7871
H -1.3010 -3.5094 1.3964
H -1.9914 -2.2300 2.4060
H -1.2318 -0.5123 0.8913
H -2.5364 -2.6778 -0.7834
H -3.3753 -1.8579 0.5194
H -2.1248 -0.4022 -1.8496
H -3.8229 -0.8621 -1.7284
H -3.8640 0.5021 0.1680
H -0.4170 -1.7646 -1.4751
H 0.4763 -2.6515 -0.2570
H 1.6351 -0.6625 -1.3020
H 1.3716 4.5265 -1.6298
H -0.9353 5.9696 -1.6832
H -2.9081 4.2227 -1.0427
H -1.8505 2.0019 -0.6544

### CS(=O)(=O)[C@@H]1c2[nH]c(O)cc2O[C@@H]1NCc1ccccc1, C14H16N2O4S

Rotational constants (GHz): 0.480, 0.177, 0.145

37
CS(=O)(=O)[C@@H]1c2[nH]c(O)cc2O[C@@H]1NCc1ccccc1
C -1.4326 0.4356 3.1012
S -0.0646 1.4105 2.5584
O -0.5708 2.5862 1.9050
O 0.8446 1.5535 3.6642
C 0.8054 0.3742 1.3605
C 2.0898 1.0112 1.0279
N 3.2135 1.5111 1.6607
C 3.9017 2.2306 0.7354
O 5.0566 2.8060 1.1407
C 3.2713 2.2063 -0.4958
C 2.1052 1.4349 -0.2580
O 1.0043 1.0985 -0.9813
C 0.1905 0.2657 -0.0778
N -1.1837 0.5979 -0.1599
C -1.7673 0.3411 -1.4814
C -1.8215 -1.1346 -1.7733
C -1.1042 -1.6785 -2.8343
C -1.1510 -3.0461 -3.0958
C -1.9162 -3.8810 -2.2922
C -2.6346 -3.3453 -1.2255
C -2.5848 -1.9819 -0.9682
H -2.0495 0.2024 2.2381
H -1.0544 -0.4625 3.5818
H -1.9688 1.0524 3.8188
H 0.8522 -0.6103 1.8320
H 3.3632 1.5611 2.6519
H 5.3781 3.3702 0.4354
H 3.6185 2.6618 -1.4052
H 0.3277 -0.7593 -0.4222
H -1.3106 1.5683 0.1063
H -2.7773 0.7507 -1.4645
H -1.2139 0.8502 -2.2751
H -0.5012 -1.0283 -3.4552
H -0.5887 -3.4554 -3.9231
H -1.9545 -4.9422 -2.4930
H -3.2339 -3.9910 -0.5991
H -3.1386 -1.5640 -0.1375